Geometry (computed, isolated molecules, Å, at the energy minimum)

24
C9H13ClO
H 1.262 -1.126 0.967
C -1.187 1.370 -1.353
C 0.234 -1.471 0.883
C -1.701 2.765 -1.127
C 0.190 -2.955 0.763
C 1.010 1.238 -0.276
C -0.410 0.746 -0.197
H -0.021 -1.115 -1.196
H 1.094 2.221 1.585
H 2.271 -3.275 0.793
C 1.284 -3.712 0.716
H -2.056 3.191 -2.060
H 1.220 -4.784 0.601
H 1.551 0.969 -1.178
H -0.796 -3.400 0.695
H -2.523 2.724 -0.410
Cl -0.543 -1.001 2.451
C 1.612 1.952 0.674
O -1.360 0.774 -2.392
H -0.845 1.098 0.740
H -1.521 -1.100 -0.289
C -0.479 -0.777 -0.264
H -0.922 3.390 -0.692
H 2.637 2.277 0.566

Structure: C=C[C@H](Cl)C[C@@H](C=C)C(C)=O

30
C14H14O2
C 2.647 -1.103 0.483
C -1.514 -1.647 0.080
H -4.368 -1.641 -1.645
H 3.851 2.751 0.795
C 2.785 2.603 0.684
H 3.304 -1.960 0.501
O -2.491 -2.351 -1.977
H -0.119 4.330 0.487
C 0.895 1.087 0.425
H -1.146 -2.256 0.906
C 0.397 -0.246 0.308
C 0.545 3.478 0.509
H 0.893 -2.328 0.228
H -1.028 2.049 0.288
H 4.221 0.318 0.716
C 0.034 2.209 0.398
O -0.953 -0.340 0.181
H 2.325 4.681 0.739
H -0.833 -3.280 -1.245
H -3.116 -0.382 -1.766
H -3.488 -2.380 0.509
C 1.257 -1.317 0.330
C -3.345 -1.382 -1.386
H -3.322 -0.620 0.685
C -3.027 -1.484 0.096
C 1.934 3.678 0.652
C 3.158 0.159 0.601
C 2.291 1.281 0.571
H -0.545 -1.634 -1.853
C -1.242 -2.272 -1.303

Structure: c1ccc2c(O[C@H]3CCOC3)cccc2c1

30
C13H15NO
N -0.416 -0.471 -0.156
C 0.306 2.019 0.886
O -5.002 0.369 0.907
C 1.431 -1.340 -2.216
H 3.930 -1.297 -1.178
H 2.440 -3.113 -0.400
C 1.248 1.176 0.356
C -2.705 -0.083 0.362
C 3.270 -0.550 -0.737
C 1.762 -2.375 0.032
H 0.749 -2.772 0.015
C -2.087 2.431 1.431
H 0.589 2.984 1.288
C -3.381 1.993 1.419
H 2.051 -2.212 1.072
C 1.836 -1.070 -0.765
H 3.378 0.370 -1.313
H 1.485 -0.427 -2.811
H 0.412 -1.719 -2.261
H -4.187 2.593 1.814
H -1.843 3.402 1.843
C -3.687 0.722 0.877
H 3.613 -0.364 0.282
C -1.045 1.626 0.905
H -5.097 -0.505 0.522
C -1.359 0.355 0.366
C 0.845 -0.080 -0.162
H -2.926 -1.057 -0.054
H 2.286 1.468 0.336
H 2.103 -2.077 -2.658

Structure: CC(C)(C)c1ccc2ccc(O)cc2n1

32
C11H19NO
N 2.954 -1.125 -1.314
C -0.809 0.296 1.387
H -0.412 -1.590 0.475
H -0.300 1.025 2.027
H 0.010 -0.982 -1.832
C 0.114 -0.869 1.111
H -2.635 -0.838 1.439
H 1.839 -1.866 -2.982
C -1.105 1.000 0.076
H -2.714 2.403 -0.391
H 0.402 -1.403 2.021
C 2.198 -1.545 -0.143
H 1.970 0.199 1.111
H 2.894 -1.891 0.621
C 1.371 -0.364 0.392
H 3.670 -1.802 -1.534
C 0.780 -0.235 -2.035
C 2.081 -0.924 -2.475
H 1.949 1.186 -0.974
H 2.612 -0.291 -3.188
C -3.002 1.318 1.520
H 1.521 -2.384 -0.367
H -2.230 -0.137 2.999
C -2.211 0.044 1.925
C -2.138 2.042 0.458
O 0.051 1.555 -0.503
H -3.171 1.962 2.381
C 1.061 0.587 -0.784
H -1.611 2.892 0.892
H -1.558 0.269 -0.611
H 0.404 0.412 -2.826
H -3.981 1.056 1.124

Structure: C1C[C@H]2C[C@H]3CNCC[C@H]3O[C@@H]2C1